# Electron affinities of radicals, calculated (gas phase, 298.15 K, ±2 kJ/mol)

radical	anion	electron affinity (kJ/mol)
[C]#CCNC(=O)C(CBr)[N+](=O)[O-]	[C-]#CCNC(=O)C(CBr)[N+](=O)[O-]	352
C#CC[N]C(=O)C(CBr)[N+](=O)[O-]	C#CC[N-]C(=O)C(CBr)[N+](=O)[O-]	381
CCCC(C)[CH]C(=O)OC	CCCC(C)[CH-]C(=O)OC	164